# Enthalpies of homolysis of OCCc1c(CO)ccnc1C(O)c1ccc2cnnnc2c1, computed (isolated molecules, 298.15 K, some bonds left out, ±3 kJ/mol)

bond: radicals formed; enthalpy of homolysis (kJ/mol)
C-H: OCCc1c(CO)ccnc1C(O)c1[c]c2nnncc2cc1 + hydrogen atom ([H]); 481.5
C-H: OCCc1c(CO)[c]cnc1C(O)c1ccc2cnnnc2c1 + hydrogen atom ([H]); 478.2
C-H: OCCc1c(CO)ccnc1C(O)c1c[c]c2cnnnc2c1 + hydrogen atom ([H]); 474.9
C-H: OCCc1c(CO)ccnc1C(O)c1[c]cc2cnnnc2c1 + hydrogen atom ([H]); 472.9
O-H: [O]C(c1ccc2cnnnc2c1)c1nccc(CO)c1CCO + hydrogen atom ([H]); 457.3
C-H: OCCc1c(CO)c[c]nc1C(O)c1ccc2cnnnc2c1 + hydrogen atom ([H]); 456.6
O-H: [O]Cc1ccnc(C(O)c2ccc3cnnnc3c2)c1CCO + hydrogen atom ([H]); 444.8
O-H: [O]CCc1c(CO)ccnc1C(O)c1ccc2cnnnc2c1 + hydrogen atom ([H]); 438.0
C-C: [CH2]CO + OCc1[c]c(C(O)c2ccc3cnnnc3c2)ncc1; 430.7
C-C: OCCc1[c]ccnc1C(O)c1ccc2cnnnc2c1 + [CH2]O; 411.9
C-H: O[CH]Cc1c(CO)ccnc1C(O)c1ccc2cnnnc2c1 + hydrogen atom ([H]); 396.9
C-O: hydroxyl radical ([OH]) + [CH2]Cc1c(CO)ccnc1C(O)c1ccc2cnnnc2c1; 392.3
C-H: OC[CH]c1c(CO)ccnc1C(O)c1ccc2cnnnc2c1 + hydrogen atom ([H]); 392.1
C-H: O[CH]c1ccnc(C(O)c2ccc3cnnnc3c2)c1CCO + hydrogen atom ([H]); 355.6
C-C: O[CH]c1nccc(CO)c1CCO + [c]1ccc2cnnnc2c1; 350.8
C-O: [CH2]c1ccnc(C(O)c2ccc3cnnnc3c2)c1CCO + hydroxyl radical ([OH]); 344.4
C-C: OCCc1[c]nccc1CO + O[CH]c1ccc2cnnnc2c1; 340.3
C-O: OCCc1c(CO)ccnc1[CH]c1ccc2cnnnc2c1 + hydroxyl radical ([OH]); 332.6
C-H: OCCc1c(CO)ccnc1[C](O)c1ccc2cnnnc2c1 + hydrogen atom ([H]); 326.6
C-C: [CH2]O + [CH2]c1c(CO)ccnc1C(O)c1ccc2cnnnc2c1; 320.6